## Geometry, calculated (gas phase, Å, at the energy minimum)

### C[Si](C)(C)[C@H](O)/C=C\C(=O)O, C7H14O3Si

Rotational constants (GHz): 1.482, 0.577, 0.525

25
C[Si](C)(C)[C@H](O)/C=C\C(=O)O
C -1.064 1.917 -1.751
Si -0.942 0.658 -0.385
C -2.553 -0.259 -0.178
C -0.423 1.450 1.218
C 0.373 -0.621 -0.934
O -0.150 -1.191 -2.146
C 0.572 -1.676 0.091
C 1.468 -1.723 1.091
C 2.495 -0.697 1.315
O 2.623 0.346 0.717
O 3.334 -1.058 2.311
H -0.122 2.454 -1.873
H -1.842 2.651 -1.535
H -1.304 1.432 -2.697
H -3.368 0.432 0.041
H -2.498 -0.977 0.642
H -2.803 -0.803 -1.089
H -1.175 2.172 1.542
H 0.530 1.968 1.110
H -0.313 0.707 2.009
H 1.301 -0.078 -1.121
H 0.545 -1.708 -2.558
H -0.130 -2.500 0.012
H 1.476 -2.560 1.772
H 3.971 -0.338 2.396

### NC(=O)[C@H]1CCC(=O)O1, C5H7NO3

Rotational constants (GHz): 3.117, 1.320, 1.084

16
NC(=O)[C@H]1CCC(=O)O1
N -0.820 2.093 0.174
C -1.210 0.966 -0.460
O -1.798 0.942 -1.523
C -0.860 -0.340 0.248
C -0.050 -1.274 -0.649
C 1.377 -0.866 -0.312
C 1.276 -0.351 1.107
O 2.143 -0.147 1.899
O -0.039 -0.106 1.402
H -0.413 2.047 1.089
H -1.092 2.976 -0.217
H -1.791 -0.784 0.592
H -0.324 -1.145 -1.691
H -0.231 -2.307 -0.358
H 1.723 -0.040 -0.935
H 2.111 -1.663 -0.367

### CP(C)[C@H](CO)CC(F)F, C6H13F2OP

Rotational constants (GHz): 1.639, 0.658, 0.505

23
CP(C)[C@H](CO)CC(F)F
C -1.794 1.110 -1.448
P 0.019 1.219 -1.161
C 0.020 2.742 -0.132
C 0.211 -0.060 0.179
C 1.653 -0.021 0.687
O 1.807 -0.623 1.964
C -0.223 -1.421 -0.370
C -0.106 -2.579 0.585
F 1.196 -3.008 0.674
F -0.812 -3.637 0.111
H -2.106 2.000 -1.994
H -2.354 1.060 -0.512
H -2.039 0.246 -2.062
H -0.663 2.662 0.716
H -0.289 3.579 -0.757
H 1.021 2.959 0.236
H -0.440 0.219 1.014
H 2.319 -0.480 -0.048
H 1.968 1.014 0.811
H 1.987 -1.555 1.831
H 0.348 -1.679 -1.266
H -1.274 -1.381 -0.654
H -0.448 -2.365 1.597

### COC(=O)CC(=S)OCB(O)O, C5H9BO5S

Rotational constants (GHz): 1.333, 0.486, 0.411

21
COC(=O)CC(=S)OCB(O)O
C 0.274 -2.611 2.735
O 0.022 -2.656 1.321
C 0.069 -1.475 0.710
O 0.300 -0.436 1.282
C -0.201 -1.623 -0.770
C 0.019 -0.313 -1.471
S 1.364 0.051 -2.314
O -1.009 0.488 -1.241
C -0.905 1.864 -1.669
B 0.087 2.706 -0.753
O 0.341 3.972 -1.183
O 0.607 2.270 0.412
H -0.482 -2.009 3.230
H 1.255 -2.186 2.925
H 0.227 -3.641 3.068
H 0.454 -2.390 -1.172
H -1.236 -1.946 -0.888
H -0.605 1.898 -2.715
H -1.921 2.245 -1.586
H 0.917 4.440 -0.574
H 0.422 1.351 0.653

### OCC[C@H]1C[C@H](Br)[C@H]2NCNC[C@@H]2SCO1, C10H19BrN2O2S

Rotational constants (GHz): 0.449, 0.303, 0.194

35
OCC[C@H]1C[C@H](Br)[C@H]2NCNC[C@@H]2SCO1
O -0.343 -3.830 2.612
C 0.162 -2.660 3.228
C -0.648 -1.415 2.897
C -0.469 -0.904 1.475
C 0.976 -0.459 1.186
C 1.115 0.923 0.571
Br 0.607 2.217 1.989
C 0.303 1.257 -0.675
N 0.631 2.620 -1.092
C -0.225 3.079 -2.182
N -0.005 2.313 -3.383
C -0.189 0.898 -3.108
C 0.604 0.372 -1.898
S 0.318 -1.425 -1.780
C -1.147 -1.614 -0.725
O -0.889 -1.963 0.608
H -0.529 -3.601 1.696
H 0.121 -2.841 4.301
H 1.215 -2.511 2.965
H -1.704 -1.630 3.069
H -0.358 -0.604 3.570
H -1.150 -0.058 1.330
H 1.547 -0.454 2.113
H 1.446 -1.187 0.527
H 2.160 1.159 0.384
H -0.768 1.167 -0.437
H 0.534 3.240 -0.296
H -1.291 2.983 -1.928
H -0.009 4.128 -2.369
H 0.945 2.473 -3.697
H 0.078 0.317 -3.989
H -1.253 0.724 -2.920
H 1.674 0.455 -2.107
H -1.765 -0.716 -0.788
H -1.695 -2.451 -1.149